## Conformers of CN[C@H]1C[C@](C)(Cl)[C@@](S[C@H]2CCN2)(C(=O)Nc2nncs2)CS1 (calculated, isolated molecules, atoms numbered as in the SMILES, hydrogens last, ±0.4 kJ/mol)

| conformer | shape | energy above the lowest (kJ/mol) |
| --- | --- | --- |
| 1 | C1-N2-C3-C4 173°; C5-C8-S9-C10 90°; C8-S9-C10-C11 112°; C5-C8-C14-O15 2°; C8-C14-N16-C17 178°; N2 on C3 equatorial; C6 on C5 equatorial; Cl7 on C5 axial; S9 on C8 equatorial; C14 on C8 axial | 0.0 |
| 2 | C1-N2-C3-C4 -44°; C5-C8-S9-C10 -109°; C8-S9-C10-C11 -70°; C5-C8-C14-O15 10°; C8-C14-N16-C17 -175°; N2 on C3 equatorial; C6 on C5 equatorial; Cl7 on C5 axial; S9 on C8 equatorial; C14 on C8 axial | 35.2 |